A relaxed molecule: calculated positions (Å); atoms in no particular order

atom,x (Å),y (Å),z (Å)
B1,-1.292,-1.439,0.620
O2,-1.786,-2.429,1.414
C3,0.997,1.986,0.221
O4,-2.164,-0.725,-0.138
H5,1.016,3.032,-0.074
O6,1.190,-0.903,-1.609
C7,0.251,-1.075,0.569
H8,-3.070,-1.018,-0.022
F9,2.275,1.570,0.411
C10,0.642,-0.352,-0.679
H11,-0.772,1.255,-0.699
H12,-1.121,-2.900,1.916
H13,0.462,-0.452,1.441
H14,0.860,-1.976,0.636
F15,0.361,1.878,1.421
O16,0.711,1.588,-2.088
H17,1.135,0.826,-2.510
C18,0.307,1.133,-0.831

Bonds of each atom but hydrogen, with their lengths:
B1: O2 1.362, O4 1.358, C7 1.586
O2: B1 1.362, H12 0.957
C3: H5 1.087, F9 1.357, F15 1.362, C18 1.520
O4: B1 1.358, H8 0.959
O6: C10 1.212
C7: B1 1.586, C10 1.494, H13 1.092, H14 1.090
F9: C3 1.357
C10: O6 1.212, C7 1.494, C18 1.530
F15: C3 1.362
O16: H17 0.969, C18 1.397
C18: C3 1.520, C10 1.530, H11 1.094, O16 1.397

Double bond: O6=C10

C18 [C@H]: H11, O16, C3 anticlockwise seen from C10

SMILES: O=C(CB(O)O)[C@H](O)C(F)F

Atoms in the order of the SMILES: O6, C10, C7, B1, O2, O4, C18, O16, C3, F15, F9